Geometry (computed, isolated molecules, Å, at the energy minimum)

CC(=O)N/C=C\COO, C5H9NO3:

Rotational constants (GHz): 2.928, 0.907, 0.778

18
CC(=O)N/C=C\COO
C -2.193 1.057 1.615
C -1.928 0.119 0.467
O -2.795 -0.565 -0.036
N -0.629 0.112 0.011
C -0.235 -0.675 -1.066
C 1.005 -0.720 -1.568
C 2.169 0.086 -1.073
O 2.133 0.323 0.333
O 2.345 -0.947 0.988
H -1.284 1.380 2.119
H -2.711 1.934 1.229
H -2.852 0.563 2.323
H 0.072 0.663 0.480
H -1.039 -1.273 -1.470
H 1.179 -1.385 -2.402
H 3.113 -0.393 -1.330
H 2.166 1.097 -1.489
H 1.485 -1.376 0.869

O=C(OCCOc1cnoc1)c1ccccc1, C12H11NO4:

Rotational constants (GHz): 1.505, 0.186, 0.169

28
O=C(OCCOc1cnoc1)c1ccccc1
O 0.762 0.649 -0.526
C 0.589 0.077 0.524
O -0.110 -1.068 0.631
C -0.630 -1.585 -0.601
C -1.919 -0.865 -0.960
O -2.416 -1.331 -2.205
C -1.812 -0.792 -3.291
C -2.192 -1.081 -4.626
N -1.460 -0.421 -5.484
O -0.570 0.326 -4.731
C -0.790 0.094 -3.418
C 1.114 0.546 1.829
C 0.896 -0.162 3.011
C 1.413 0.321 4.207
C 2.142 1.505 4.224
C 2.359 2.211 3.044
C 1.846 1.733 1.846
H -0.820 -2.638 -0.418
H 0.111 -1.475 -1.388
H -2.688 -1.085 -0.225
H -1.756 0.214 -0.995
H -2.968 -1.739 -4.975
H -0.148 0.601 -2.718
H 0.331 -1.081 2.988
H 1.246 -0.225 5.124
H 2.542 1.878 5.156
H 2.925 3.131 3.059
H 2.001 2.263 0.918

O=C[C@@H]1CC[C@H](C(=O)O)CC1, C8H12O3:

Rotational constants (GHz): 2.033, 0.674, 0.650

23
O=C[C@@H]1CC[C@H](C(=O)O)CC1
O -1.228 -1.767 2.147
C -0.783 -0.660 2.326
C 0.502 -0.133 1.734
C 0.279 1.273 1.169
C -0.537 1.237 -0.118
C 0.130 0.340 -1.151
C -0.656 0.311 -2.434
O -1.763 0.753 -2.595
O 0.028 -0.300 -3.426
C 0.298 -1.084 -0.603
C 1.098 -1.077 0.696
H -1.316 0.057 2.981
H 1.183 -0.049 2.590
H -0.220 1.898 1.913
H 1.251 1.732 0.974
H -0.665 2.243 -0.517
H -1.542 0.853 0.079
H 1.124 0.730 -1.395
H -0.553 -0.292 -4.197
H 0.793 -1.710 -1.343
H -0.690 -1.510 -0.419
H 2.123 -0.759 0.486
H 1.144 -2.086 1.102

O=C(/C=C/[C@H](O)[C@H]1CO1)Oc1ccccc1, C12H12O4:

Rotational constants (GHz): 1.915, 0.176, 0.172

28
O=C(/C=C/[C@H](O)[C@H]1CO1)Oc1ccccc1
O 0.352 -1.571 -0.288
C 0.374 -0.370 -0.295
C -0.726 0.519 -0.720
C -1.870 -0.015 -1.149
C -3.050 0.780 -1.593
O -2.768 2.155 -1.522
C -4.257 0.433 -0.742
C -4.537 1.160 0.489
O -5.265 1.444 -0.723
O 1.440 0.377 0.102
C 2.585 -0.292 0.526
C 3.062 0.013 1.790
C 4.247 -0.570 2.225
C 4.936 -1.450 1.399
C 4.441 -1.743 0.132
C 3.261 -1.163 -0.315
H -0.573 1.586 -0.678
H -1.964 -1.095 -1.180
H -3.287 0.494 -2.627
H -3.617 2.606 -1.588
H -4.634 -0.577 -0.854
H -5.126 0.687 1.262
H -3.857 1.942 0.798
H 2.509 0.702 2.412
H 4.627 -0.337 3.209
H 5.856 -1.904 1.739
H 4.975 -2.426 -0.513
H 2.865 -1.386 -1.294